Geometry (calculated, gas phase, Å, at the energy minimum):

24
C10H11BrO2
H 3.4530 3.1382 -3.1691
O 1.8139 2.2076 -2.4844
H -1.8932 -2.6184 3.0487
H -0.1851 -1.3587 2.1221
H -1.8532 0.2041 -0.9382
H 3.7910 1.5856 -2.3742
C -2.0687 -1.4726 1.2442
O -3.3060 -3.3934 1.7495
C 1.2296 0.0587 0.4403
C -0.1303 -0.2013 0.2979
Br -3.9158 -1.2336 3.4027
C 1.2474 1.4124 -1.5427
H 2.9805 1.0326 -0.3153
H 1.7639 -0.3709 1.2779
H 3.3836 3.0184 -1.3974
H -3.7034 -3.9120 2.4540
C -0.1203 1.1637 -1.7030
C -2.6337 -2.3246 2.3084
C -0.7949 0.3729 -0.7971
H -2.7473 -1.2209 0.4398
C 3.1908 2.4959 -2.3357
C 1.9269 0.8567 -0.4650
H -0.6289 1.6096 -2.5454
C -0.7999 -1.0500 1.2819
SMILES: COc1ccc(/C=C/[C@H](O)Br)cc1

36
C14H20O2
C -1.4936 5.9544 2.0567
H -1.1590 6.9286 2.3965
C 0.2573 -1.1144 0.2476
H -1.0295 -2.6742 -0.3814
H 2.6197 -1.7997 -1.0404
H -2.7238 1.5155 0.6076
C 0.6798 3.1370 1.3646
C 0.0369 -2.5369 -0.1589
H 0.7673 -5.0776 -0.8881
H 0.9967 -4.7548 -2.6131
C -1.7630 1.9669 0.8199
H 1.5393 1.2583 0.8729
H -1.7274 -0.5280 0.0189
H 1.2680 -0.8539 0.5410
C 0.6186 1.8162 0.9713
C -1.7207 3.3028 1.2172
H 0.6602 -1.0542 -2.4277
O -0.3237 5.1772 1.8930
H 2.6430 -3.4169 -0.3222
C -0.6105 1.1966 0.6958
O 0.4180 -3.4101 0.9076
H -2.0315 6.0626 1.1135
H 0.8772 -2.4426 -3.4991
H -2.1562 5.5156 2.8045
C 2.3257 -2.8392 -1.1885
C 0.4770 -4.4285 -1.7113
H -2.6406 3.8597 1.3042
H 0.0012 -3.0827 1.7071
C 0.3911 -2.0984 -2.5856
C 0.8205 -2.9708 -1.4092
H -0.6887 -2.1497 -2.7385
H 1.6255 3.6151 1.5755
H -0.5952 -4.5462 -1.8783
H 2.8592 -3.2096 -2.0647
C -0.7267 -0.2083 0.2967
C -0.4922 3.8900 1.4948
SMILES: COc1ccc(/C=C/[C@H](O)C(C)(C)C)cc1

24
C10H11ClO2
H -4.4678 1.6753 -3.0030
H 3.8244 -0.3783 2.2256
C -1.1503 1.4936 -1.0502
H 0.7091 2.0878 -0.1767
H -1.3456 2.4766 -1.4493
H 2.1693 0.7446 1.0713
C 1.5662 -0.1518 0.9623
C 0.0184 1.2675 -0.3244
C 2.0198 -1.2830 1.5110
Cl 2.9644 -1.5925 4.0297
H 1.4861 -2.2222 1.4480
O -3.2083 0.5416 -1.9308
C 3.3009 -1.3321 2.2518
C -1.7568 -0.8160 -0.7091
H -3.6158 2.5659 -1.7228
O 4.0693 -2.3788 1.7684
C -3.5178 1.8014 -2.4952
H -2.4658 -1.6156 -0.8689
H -2.7572 2.1070 -3.2152
C 0.3210 0.0204 0.2142
C -2.0420 0.4453 -1.2443
C -0.5967 -1.0214 0.0072
H 4.8763 -2.4313 2.2871
H -0.4012 -2.0041 0.4132
SMILES: COc1ccc(/C=C/[C@H](O)Cl)cc1